# Vibrations of CC(C)ON[C@]1(Cl)CCN[C@]2(F)CC[C@H](C(C)C)[C@H]21, C14H26ClFN2O, calculated (gas phase, harmonic)

Vibrational wavenumbers, cm⁻¹: 43, 45, 57, 72, 84, 120, 129, 141, 175, 184, 214, 224, 234, 237, 245, 257, 264, 278, 284, 294, 330, 366, 375, 393, 416, 434, 466, 487, 498, 507, 540, 571, 592, 610, 660, 690, 767, 786, 815, 843, 850, 884, 896, 911, 932, 932, 935, 950, 952, 959, 969, 980, 997, 1028, 1042, 1064, 1092, 1111, 1116, 1135, 1150, 1158, 1177, 1191, 1195, 1206, 1214, 1216, 1234, 1237, 1261, 1267, 1284, 1304, 1321, 1338, 1356, 1360, 1366, 1374, 1376, 1381, 1386, 1402, 1408, 1408, 1419, 1423, 1426, 1476, 1485, 1486, 1488, 1495, 1496, 1499, 1500, 1501, 1512, 1514, 1517, 1521, 1522, 3005, 3010, 3031, 3032, 3033, 3039, 3040, 3047, 3058, 3067, 3070, 3076, 3100, 3103, 3108, 3110, 3112, 3115, 3116, 3126, 3131, 3134, 3136, 3137, 3476, 3534
Zero-point energy: 1042.3 kJ/mol
Entropy at 298.15 K (vibrations below 60 cm^-1 counted as 60): 602.9 J/(mol K)
Rotational constants (GHz): 0.457, 0.270, 0.216